Computed positions (Å) and forces (eV/Å, ±0.009), one bond to hydrogen stretched or pressed. Atoms in the order of the SMILES, hydrogens last

molecule	bond	relaxed length (Å)	length (Å)	force on H, away from its neighbour (eV/Å)	energy above the relaxed shape (eV)
N#C[C@H]1CC[C@H](Oc2ccccc2)C1=O	C10–H23	1.082	1.406	-4.771	1.045
CC(=O)C[C@H](N)C#N	N6–H15	1.013	1.317	-5.346	1.118
C=CCC(=O)C(=O)c1ccc(C#N)cc1	C2–H18	1.084	0.953	6.581	0.376
C=CC/C=C\CN(C)C	C5–H16	1.084	1.409	-4.637	1.018
CC(C)/C=C\C=C/c1ccccc1	C6–H23	1.082	1.406	-4.691	1.027
CS(=O)(=O)CC(=O)COS(C)(=O)=O	C5–H17	1.088	1.001	3.724	0.147
CC(=O)NCC(=S)Cc1ccccc1	C8–H22	1.092	0.960	6.348	0.367

## N#C[C@H]1CC[C@H](Oc2ccccc2)C1=O

atom	x (Å)	y (Å)	z (Å)	Fx (eV/Å)	Fy (eV/Å)	Fz (eV/Å)
N1	-4.773	0.780	-1.628	0.031	-0.015	0.018
C2	-3.879	0.303	-1.070	-0.034	0.015	-0.013
C3	-2.728	-0.319	-0.420	0.012	-0.001	-0.036
C4	-2.164	-1.492	-1.244	-0.027	0.007	-0.010
C5	-1.058	-0.850	-2.091	0.002	0.027	-0.005
C6	-0.380	0.108	-1.134	-0.006	-0.006	-0.023
O7	0.378	-0.692	-0.237	0.035	-0.014	0.038
C8	1.317	-0.085	0.562	0.017	0.062	0.016
C9	2.150	-0.962	1.255	0.165	-0.261	0.142
C10	3.138	-0.457	2.085	2.430	-2.602	2.012
C11	3.305	0.918	2.228	0.273	-0.116	0.223
C12	2.466	1.780	1.537	-0.073	-0.115	-0.063
C13	1.462	1.290	0.701	0.013	0.010	0.015
C14	-1.568	0.707	-0.365	0.000	-0.013	0.004
O15	-1.617	1.775	0.177	-0.001	0.018	0.003
H16	-3.007	-0.593	0.596	-0.004	-0.005	0.017
H17	-1.731	-2.225	-0.568	0.007	-0.018	0.017
H18	-2.929	-1.978	-1.843	0.009	0.005	0.009
H19	-0.356	-1.572	-2.500	0.003	-0.007	-0.002
H20	-1.498	-0.281	-2.913	0.004	0.001	0.003
H21	0.237	0.874	-1.604	-0.002	-0.008	0.008
H22	2.010	-2.025	1.125	-0.012	-0.004	-0.013
H23	3.976	-1.347	2.779	-2.843	3.019	-2.360
H24	4.076	1.310	2.874	-0.010	0.009	-0.006
H25	2.576	2.849	1.648	0.023	-0.003	0.018
H26	0.794	1.978	0.209	-0.015	0.014	-0.010

## CC(=O)C[C@H](N)C#N

atom	x (Å)	y (Å)	z (Å)	Fx (eV/Å)	Fy (eV/Å)	Fz (eV/Å)
C1	-0.762	2.079	1.239	0.018	0.019	-0.002
C2	0.115	0.945	0.788	0.006	0.000	0.026
O3	1.305	0.915	1.022	-0.008	0.004	-0.017
C4	-0.569	-0.173	0.030	0.056	0.098	-0.074
C5	0.424	-1.223	-0.455	0.178	-0.334	0.039
N6	1.304	-0.641	-1.465	2.207	-3.343	-2.611
C7	-0.311	-2.349	-1.048	-0.008	0.009	0.005
N8	-0.892	-3.238	-1.503	-0.004	-0.006	-0.001
H9	-0.183	2.783	1.828	-0.013	-0.010	-0.008
H10	-1.180	2.583	0.367	0.000	-0.003	0.003
H11	-1.599	1.698	1.823	-0.011	0.001	0.005
H12	-1.315	-0.622	0.689	0.002	-0.031	-0.008
H13	-1.105	0.247	-0.823	-0.008	0.006	0.003
H14	0.963	-1.614	0.413	-0.017	0.000	0.003
H15	2.014	-1.584	-2.048	-2.732	3.786	2.622
H16	1.951	-0.023	-0.993	0.335	-0.197	0.014

## C=CCC(=O)C(=O)c1ccc(C#N)cc1

atom	x (Å)	y (Å)	z (Å)	Fx (eV/Å)	Fy (eV/Å)	Fz (eV/Å)
C1	1.922	2.517	1.718	0.038	0.006	-0.118
C2	0.694	2.888	1.356	4.660	-0.413	-4.314
C3	0.296	3.180	-0.065	0.092	-0.020	-0.079
C4	-0.469	1.991	-0.590	0.006	0.008	0.001
O5	-1.668	1.962	-0.749	0.002	-0.005	-0.002
C6	0.388	0.769	-0.963	-0.024	0.019	0.005
O7	1.449	0.974	-1.515	0.024	-0.002	-0.010
C8	-0.118	-0.604	-0.701	-0.018	-0.017	0.017
C9	0.585	-1.672	-1.265	0.001	0.023	0.000
C10	0.186	-2.974	-1.025	-0.005	-0.012	-0.010
C11	-0.922	-3.215	-0.206	0.002	0.014	0.003
C12	-1.340	-4.563	0.048	-0.012	-0.042	0.007
N13	-1.677	-5.652	0.253	0.011	0.030	-0.005
C14	-1.623	-2.154	0.367	-0.001	-0.014	-0.001
C15	-1.224	-0.850	0.115	0.024	0.013	-0.019
H16	2.157	2.292	2.749	-0.010	0.007	-0.012
H17	2.718	2.435	0.991	0.026	-0.012	0.019
H18	0.003	2.945	2.010	-4.775	0.412	4.510
H19	-0.353	4.050	-0.128	-0.011	0.008	0.004
H20	1.183	3.323	-0.679	-0.023	0.005	-0.008
H21	1.442	-1.459	-1.887	-0.002	-0.005	0.004
H22	0.718	-3.806	-1.463	0.003	-0.004	0.003
H23	-2.476	-2.356	0.998	-0.004	-0.003	0.002
H24	-1.777	-0.030	0.546	-0.004	0.004	0.003

## C=CC/C=C\CN(C)C

atom	x (Å)	y (Å)	z (Å)	Fx (eV/Å)	Fy (eV/Å)	Fz (eV/Å)
C1	1.622	0.191	2.568	0.013	0.022	0.020
C2	0.543	0.965	2.666	0.023	-0.027	-0.004
C3	-0.809	0.655	2.084	-0.011	0.062	-0.048
C4	-0.934	-0.735	1.539	-0.032	-0.424	-0.044
C5	-1.051	-1.092	0.257	-0.286	-3.784	-0.762
C6	-1.088	-0.187	-0.934	-0.022	-0.384	-0.205
N7	-0.097	-0.578	-1.931	-0.010	0.039	-0.006
C8	1.249	-0.357	-1.432	0.024	-0.005	-0.038
C9	-0.301	0.174	-3.154	0.009	-0.011	0.001
H10	2.562	0.489	3.011	-0.021	-0.003	-0.010
H11	1.593	-0.754	2.044	-0.002	-0.021	-0.012
H12	0.618	1.906	3.198	-0.004	0.014	0.007
H13	-1.558	0.796	2.870	0.005	-0.021	-0.025
H14	-1.042	1.400	1.322	-0.001	0.010	0.007
H15	-0.914	-1.525	2.282	-0.003	0.025	-0.004
H16	-1.149	-2.463	-0.051	0.331	4.519	0.988
H17	-2.070	-0.264	-1.408	0.008	0.003	0.010
H18	-0.953	0.866	-0.642	0.016	-0.034	0.087
H19	1.438	0.705	-1.206	-0.001	0.003	0.001
H20	1.970	-0.684	-2.180	-0.018	0.011	0.020
H21	1.408	-0.929	-0.521	-0.006	-0.013	0.005
H22	0.427	-0.139	-3.902	-0.003	-0.002	0.012
H23	-0.189	1.259	-3.002	0.000	0.024	-0.003
H24	-1.299	-0.017	-3.544	-0.009	-0.003	0.001

## CC(C)/C=C\C=C/c1ccccc1

atom	x (Å)	y (Å)	z (Å)	Fx (eV/Å)	Fy (eV/Å)	Fz (eV/Å)
C1	3.511	0.446	-2.077	0.019	0.001	0.007
C2	2.888	-0.376	-0.950	0.024	-0.016	-0.025
C3	3.976	-0.917	-0.022	0.021	0.015	-0.028
C4	1.921	0.467	-0.174	0.069	0.029	-0.034
C5	0.650	0.174	0.143	0.235	-0.290	-0.155
C6	-0.029	-1.075	-0.162	2.129	-2.991	-1.267
C7	-1.339	-1.331	0.027	0.250	-0.337	-0.124
C8	-2.370	-0.384	0.477	0.009	0.109	-0.002
C9	-3.354	-0.818	1.373	0.033	-0.040	-0.016
C10	-4.342	0.047	1.822	-0.006	0.008	-0.011
C11	-4.378	1.362	1.368	0.022	-0.006	-0.003
C12	-3.422	1.799	0.458	-0.021	0.011	0.001
C13	-2.429	0.935	0.013	0.002	-0.031	0.031
H14	4.050	1.302	-1.667	0.004	0.005	-0.010
H15	2.750	0.822	-2.760	-0.002	-0.007	-0.003
H16	4.221	-0.155	-2.647	-0.024	0.013	0.015
H17	2.359	-1.220	-1.396	0.034	0.051	0.015
H18	3.549	-1.532	0.769	-0.017	-0.015	0.015
H19	4.518	-0.094	0.447	0.004	0.001	0.010
H20	4.695	-1.519	-0.579	-0.010	0.012	0.006
H21	2.318	1.420	0.166	-0.007	-0.006	0.004
H22	0.088	0.907	0.708	-0.063	-0.052	0.009
H23	0.765	-2.140	-0.624	-2.684	3.515	1.565
H24	-1.681	-2.344	-0.145	-0.019	0.002	0.012
H25	-3.331	-1.841	1.724	-0.002	0.012	0.000
H26	-5.086	-0.304	2.523	-0.003	-0.005	0.000
H27	-5.149	2.036	1.713	-0.005	0.005	0.002
H28	-3.455	2.813	0.084	0.001	0.003	-0.002
H29	-1.706	1.273	-0.716	0.008	0.006	-0.013

## CS(=O)(=O)CC(=O)COS(C)(=O)=O

atom	x (Å)	y (Å)	z (Å)	Fx (eV/Å)	Fy (eV/Å)	Fz (eV/Å)
C1	-2.971	1.286	-0.804	0.003	0.003	-0.001
S2	-2.852	0.055	0.451	0.043	-0.068	-0.053
O3	-3.909	0.251	1.392	-0.027	0.018	0.037
O4	-2.668	-1.221	-0.180	-0.014	-0.011	-0.010
C5	-1.315	0.437	1.284	0.017	-3.443	-0.899
C6	-0.137	0.134	0.382	0.000	-0.117	0.017
O7	0.255	0.935	-0.430	-0.005	0.035	-0.013
C8	0.457	-1.245	0.547	-0.024	-0.002	-0.038
O9	1.538	-1.488	-0.340	-0.002	-0.002	-0.005
S10	2.967	-0.882	0.041	0.035	-0.049	0.009
C11	3.246	0.186	-1.321	-0.011	0.016	-0.015
O12	2.813	-0.121	1.238	-0.006	0.017	0.017
O13	3.897	-1.952	-0.021	-0.021	0.027	-0.006
H14	-3.845	1.016	-1.392	0.007	0.005	0.011
H15	-2.072	1.266	-1.414	-0.001	-0.004	-0.003
H16	-3.110	2.255	-0.333	-0.002	0.004	0.002
H17	-1.323	1.405	1.540	-0.032	3.601	0.950
H18	-1.339	-0.189	2.176	0.003	-0.041	-0.032
H19	-0.316	-1.975	0.299	0.021	0.026	0.010
H20	0.758	-1.384	1.584	0.005	-0.002	0.017
H21	3.229	-0.414	-2.225	0.001	0.002	0.002
H22	2.469	0.943	-1.328	0.016	-0.008	0.000
H23	4.232	0.620	-1.170	-0.007	-0.005	0.001

## CC(=O)NCC(=S)Cc1ccccc1

atom	x (Å)	y (Å)	z (Å)	Fx (eV/Å)	Fy (eV/Å)	Fz (eV/Å)
C1	0.029	0.225	4.619	0.000	-0.004	0.038
C2	-0.504	-0.325	3.320	0.010	0.003	-0.021
O3	-1.692	-0.521	3.128	0.001	-0.006	-0.001
N4	0.424	-0.568	2.362	-0.005	-0.002	0.031
C5	0.029	-1.046	1.071	-0.015	-0.017	-0.029
C6	1.159	-1.136	0.090	0.134	0.089	0.015
S7	2.712	-0.846	0.465	-0.025	-0.003	0.016
C8	0.719	-1.495	-1.308	4.212	4.295	-0.308
C9	0.144	-0.276	-1.999	0.084	0.098	-0.020
C10	0.997	0.723	-2.468	-0.013	0.015	-0.003
C11	0.481	1.860	-3.075	-0.001	0.009	0.007
C12	-0.896	2.014	-3.216	0.010	0.008	-0.012
C13	-1.751	1.022	-2.753	-0.020	0.008	-0.006
C14	-1.232	-0.118	-2.147	0.009	-0.062	0.032
H15	-0.475	-0.275	5.442	0.011	0.008	-0.022
H16	1.105	0.106	4.719	-0.008	0.002	-0.009
H17	-0.215	1.285	4.671	-0.002	-0.006	-0.001
H18	1.407	-0.410	2.519	-0.001	0.001	-0.006
H19	-0.421	-2.043	1.145	-0.009	0.001	0.002
H20	-0.750	-0.404	0.648	0.006	0.004	0.006
H21	1.573	-1.875	-1.862	0.061	0.073	0.004
H22	0.048	-2.180	-1.264	-4.454	-4.514	0.290
H23	2.067	0.607	-2.349	-0.001	0.002	0.001
H24	1.151	2.628	-3.435	-0.001	-0.003	-0.004
H25	-1.297	2.902	-3.685	0.001	-0.013	0.004
H26	-2.821	1.133	-2.861	0.014	-0.003	0.001
H27	-1.902	-0.890	-1.788	0.000	0.015	-0.002